**Gate cut from cubic boron nitride, B11H38N11, heated, 1.5 ps at each temperature, calculated**

temperature (K)	bonds left from before heating	pieces	outcome
300	100%	1	holds its shape
700	100%	1	holds its shape
1100	100%	1	holds its shape
1600	100%	1	holds its shape
2200	82%	7	breaks up

Pieces at the end of 2200 K: B3H9N2, B3H8N3, BH5N2 and 4 BH4N

---

**Horse cut from copper, Cu48**

Root-mean-square spreads of the atoms along three axes (Å): as cut 5.2 × 2.7 × 1.5, relaxed 3.4 × 2.0 × 1.9

Energy released: 19.3 eV, error not measured

---

**House cut from potassium bromide, K28Br28, heated, 1.5 ps at each temperature**

| temperature (K) | bonds left from before heating | pieces | outcome |
| --- | --- | --- | --- |
| 300 | 100% | 1 | holds its shape |
| 700 | 98% | 1 | holds its shape |
| 1100 | 82% | 1 | rearranges |
| 1600 | 60% | 1 | loses its order |
| 2200 | 49% | 1 | loses its order |

Relaxed (Å):
K (-3.05, -3.06, -0.02); Br (-3.27, -3.27, 3.08); K (-3.26, -3.01, 6.15); Br (-3.24, 0.03, -0.14); K (-3.25, 0.01, 3.09); Br (-3.35, 0.05, 6.31); K (-3.17, 3.25, -0.09); Br (-3.28, 3.18, 3.08); K (-3.29, 3.25, 6.25); Br (-3.13, 6.38, -0.04); K (-3.20, 6.42, 3.11); Br (-3.37, 6.34, 6.21); Br (0.03, -3.25, 0.02); K (-0.00, -3.26, 3.26); Br (-0.16, -3.35, 6.57); K (0.21, -3.05, 9.70); K (-0.01, -0.01, 0.02); Br (-0.02, -0.03, 3.27); K (-0.08, -0.01, 6.54); Br (-0.07, 0.04, 9.79); Br (0.02, 3.20, -0.04); K (-0.03, 3.25, 3.24); Br (-0.03, 3.23, 6.51); K (0.08, 3.20, 9.74); K (-0.02, 6.40, 0.11); Br (0.03, 6.51, 3.32); K (-0.24, 6.50, 6.61); Br (-0.01, 6.32, 9.78); K (3.22, -3.20, 0.11); Br (3.17, -3.31, 3.32); K (3.44, -3.30, 6.60); Br (3.22, -3.11, 9.78); Br (3.18, 0.01, -0.04); K (3.24, -0.05, 3.24); Br (3.23, -0.02, 6.51); K (3.13, 0.00, 9.74); K (3.21, 3.21, 0.01); Br (3.23, 3.23, 3.27); K (3.28, 3.22, 6.53); Br (3.29, 3.17, 9.78); Br (3.17, 6.45, 0.02); K (3.21, 6.46, 3.26); Br (3.36, 6.54, 6.57); K (3.00, 6.25, 9.70); Br (6.33, -3.18, -0.04); K (6.41, -3.22, 3.11); Br (6.57, -3.14, 6.21); K (6.37, -0.06, -0.10); Br (6.49, 0.02, 3.08); K (6.49, -0.05, 6.25); Br (6.44, 3.17, -0.14); K (6.46, 3.19, 3.09); Br (6.56, 3.15, 6.31); K (6.26, 6.26, -0.02); Br (6.47, 6.47, 3.08); K (6.46, 6.21, 6.15)

---

**Ring cut from gold, Au44**

Root-mean-square spreads of the atoms along three axes (Å): as cut 5.7 × 5.4 × 1.0, relaxed 4.0 × 2.7 × 1.5

Energy released: 29.7 eV, error not measured

---

**Skateboard cut from diamond, C36H50, heated, 1.5 ps at each temperature**

| temperature (K) | bonds left from before heating | pieces | outcome |
| --- | --- | --- | --- |
| 300 | 100% | 1 | holds its shape |
| 700 | 100% | 1 | holds its shape |
| 1100 | 100% | 1 | holds its shape |
| 1600 | 100% | 1 | holds its shape |
| 2200 | 100% | 1 | bends but holds |

---

**Stool cut from table salt, Na17Cl17, heated, 1.5 ps at each temperature**

| temperature (K) | bonds left from before heating | pieces | outcome |
| --- | --- | --- | --- |
| 300 | 100% | 1 | bends but holds |
| 700 | 100% | 1 | folds up |
| 1100 | 90% | 1 | bends but holds |
| 1600 | 50% | 1 | loses its order |
| 2200 | 33% | 1 | loses its order |

Relaxed (Å):
Na (-6.12, 0.58, -7.18); Cl (-6.03, -1.67, -5.93); Na (-5.24, -2.83, -3.74); Cl (-5.14, -2.23, -1.22); Na (-5.22, 0.24, -0.57); Cl (-5.59, 2.52, 0.69); Cl (-6.53, 3.14, -7.00); Na (-6.19, 5.07, -5.33); Cl (-6.15, 5.82, -2.83); Na (-5.65, 4.77, -0.54); Cl (-3.53, 0.75, -7.73); Na (-3.39, -1.41, -6.30); Cl (-2.67, -2.76, -4.23); Na (-2.48, -1.98, -1.72); Cl (-2.71, 0.80, -1.25); Na (-2.98, 2.73, 0.52); Na (-3.87, 3.26, -7.25); Cl (-3.57, 5.33, -5.71); Na (-3.55, 5.82, -3.19); Cl (-2.90, 5.19, -0.70); Cl (-0.17, -2.09, -0.42); Na (-0.30, 0.47, -0.23); Cl (-0.43, 2.76, 1.33); Na (-0.34, 4.97, -0.16); Cl (6.10, -0.88, -6.17); Na (5.60, -2.38, -4.22); Cl (4.41, -2.90, -2.09); Na (2.28, -1.85, -1.23); Cl (2.28, 0.90, -0.93); Na (2.18, 2.76, 0.88); Na (4.82, 1.27, -6.17); Cl (3.33, 2.94, -5.07); Na (2.72, 2.95, -2.62); Cl (2.16, 4.77, -0.76)